# Reaction enthalpies from bond strengths (computed, isolated molecules, 298.15 K, bond dissociation enthalpies in kJ/mol, ±2 kJ/mol)

CC(=O)c1nc(C=O)co1 + OO → O=Cc1coc(O)n1 + CC(=O)O: ΔH -327.9 kJ/mol
  broken: C-C in CC(=O)c1nc(C=O)co1 432.0, O-O in OO 209.5
  formed: C-O in O=Cc1coc(O)n1 511.9, C-O in CC(=O)O 457.5

O=CC(O)C(=O)OCc1ccccc1 + ClCl → O=CC(O)C(=O)OCc1cccc(Cl)c1 + Cl: ΔH -120.9 kJ/mol
  broken: C-H in O=CC(O)C(=O)OCc1ccccc1 473.1, Cl-Cl in ClCl 242.0
  formed: C-Cl in O=CC(O)C(=O)OCc1cccc(Cl)c1 404.9, H-Cl in Cl 431.1

CC(C)C1CCCC(CN)N1 + Cl → CCl + CCC1CCCC(CN)N1: ΔH 34.8 kJ/mol
  broken: C-C in CC(C)C1CCCC(CN)N1 369.3, Cl-H in Cl 431.1
  formed: C-Cl in CCl 349.7, C-H in CCC1CCCC(CN)N1 415.9

COCOc1cccc(C(N)=O)c1 + S → CS + NC(=O)c1cccc(OCO)c1: ΔH -21.1 kJ/mol
  broken: C-O in COCOc1cccc(C(N)=O)c1 351.9, S-H in S 380.5
  formed: C-S in CS 311.1, O-H in NC(=O)c1cccc(OCO)c1 442.4